**Molecules heated until they break, 1.5 ps at each temperature, computed**

| SMILES | first breaks at (K) | bonds broken | pieces |
| --- | --- | --- | --- |
| [N-]=[N+]=NN=Nc1ccccc1N=NN=[N+]=[N-] | 1800 | 2 N–N | C6H4N4 and 2 N3 |
| O=C(O)NNc1ccc2c(c1)C1c3ccccc3C2(NNC(=O)O)c2cc(NNC(=O)O)ccc21 | 3200 | C–N and C–O | C22H19N6O4, CO and HO |
| COOCC(F)(F)[PH]1=N[PH](C23CC4CC(CC(C4)C2)C3)=NP(PC(=O)NC#N)(C2CCCCC2)=N1 | 3200 | C–C, C–H, C–P and O–O | C18H30N5OP4, 2 CH2O, CF2 and H |
| N#CNc1ccc(B2NB(c3ccc(NC#N)cc3)N(c3ccc(NC#N)cc3)B(c3ccc(NC#N)cc3)N2)cc1 | 4000 | 2 B–N and C–H | C21H16B2N8 and C7H6BN3 |
| ONC(F)(F)C#C[Si]1(C#CC(F)(F)NO)O[Si](C#CC(F)(F)NO)(C#CC(F)(F)NO)O[Si](C#CC(F)(F)NO)(C#CC(F)(F)NO)O1 | 3200 | C–F and O–H | C18H11F11N6O9Si3 and HF (hydrogen fluoride) |
| C=CNNc1cc2ccc3cccc4ccc(c1NNC=C)c2c34 | 2500 | 2 N–N | C16H10N2 and 2 C2H4N |
| O=C(OSCl)N1B(C=CC2CC2)N(C=CCl)BN(SS/C=C/C#CNO)B1OOC(F)(F)F | 2500 | N–O | C13H13B3Cl2F3N4O4S3 and HO |
| CC(C)(C)OC(C)(C)CCC(=O)C(=O)NC12CC3CC(CC(C3)C1)C2 | 4000 | 7 C–C, 2 C–H, C–N and C–O | C5H10, C5H8N, C5H8, C3H6O, CH3 and 2 CO (carbon monoxide) |
| CC(C)(C#CC=CC12C3C4C1C1(C=CC#CC(C)(C)C(F)(F)F)C2C3C41C=CC#CC(C)(C)C(F)(F)F)C(F)(F)F | 3200 | 4 C–C | C20H18F6 and C12H11F3 |
| CSSC12CC(SSC)(C1)C2 | 3200 | C–C and 2 C–S | C5H6S2, CH3S2 and CH3 |
| [N-]=[N+]=NBSNC(=O)S(=O)(=O)C(=O)NSBN=[N+]=[N-] | 2500 | C–N, 2 C–S and N–S | BH2N4S, BHN3S, CHNO, SO2 (sulfur dioxide) and CO (carbon monoxide) |
| S/N=N/OOC12C3C4C5C3C1(OO/N=N/S)C5C42 | 1000 | N–O and N–S | C8H7N2O4S, HS and N2 |